Enthalpies of homolysis (calculated, gas phase, 298.15 K, from a machine-learned potential, ±0.02 eV):

**NCC=CCC1CC1**

| bond | radicals formed | enthalpy of homolysis (eV) |
| --- | --- | --- |
| C-N | [NH2] (amino radical) + [CH2]C=CCC1CC1 | 3.072 |
| C-C | [CH2]N + [CH]=CCC1CC1 | 4.059 |
| C-C | [CH]=CCN + [CH2]C1CC1 | 4.256 |
| C-C | [CH2]C=CCN + [CH]1CC1 | 3.637 |
| N-H | [NH]CC=CCC1CC1 + [H] (hydrogen atom) | 4.352 |
| C-H | N[CH]C=CCC1CC1 + [H] (hydrogen atom) | 3.375 |
| C-H | NC[C]=CCC1CC1 + [H] (hydrogen atom) | 4.707 |
| C-H | NCC=[C]CC1CC1 + [H] (hydrogen atom) | 4.694 |
| C-H | NCC=C[CH]C1CC1 + [H] (hydrogen atom) | 3.627 |
| C-H | NCC=CC[C]1CC1 + [H] (hydrogen atom) | 4.625 |
| C-H | NCC=CCC1[CH]C1 + [H] (hydrogen atom) | 4.718 |

**CP(C)OB(O)C1CN1**

| bond | radicals formed | enthalpy of homolysis (eV) |
| --- | --- | --- |
| C-P | [CH3] (methyl radical) + C[P]OB(O)C1CN1 | 3.224 |
| O-P | C[P]C + [O]B(O)C1CN1 | 4.125 |
| B-O | CP(C)[O] + O[B]C1CN1 | 4.768 |
| B-O | CP(C)O[B]C1CN1 + [OH] (hydroxyl radical) | 6.616 |
| C-B | CP(C)O[B]O + [CH]1CN1 | 4.847 |
| C-H | [CH2]P(C)OB(O)C1CN1 + [H] (hydrogen atom) | 4.288 |
| O-H | CP(C)OB([O])C1CN1 + [H] (hydrogen atom) | 5.211 |
| C-H | CP(C)OB(O)[C]1CN1 + [H] (hydrogen atom) | 4.329 |
| C-H | CP(C)OB(O)C1[CH]N1 + [H] (hydrogen atom) | 4.558 |
| N-H | CP(C)OB(O)C1C[N]1 + [H] (hydrogen atom) | 4.129 |

**O=[N+]([O-])C1CCCC1F**

| bond | radicals formed | enthalpy of homolysis (eV) |
| --- | --- | --- |
| C-F | O=[N+]([O-])C1[CH]CCC1 + [F] (fluorine atom) | 4.792 |
| C-H | O=[N+]([O-])[C]1CCCC1F + [H] (hydrogen atom) | 4.132 |
| C-H | O=[N+]([O-])C1[CH]CCC1F + [H] (hydrogen atom) | 4.230 |
| C-H | O=[N+]([O-])C1C[CH]CC1F + [H] (hydrogen atom) | 4.251 |
| C-H | O=[N+]([O-])C1CC[CH]C1F + [H] (hydrogen atom) | 4.274 |
| C-H | O=[N+]([O-])C1CCC[C]1F + [H] (hydrogen atom) | 4.260 |
| C-N | O=[N+][O-] + FC1[CH]CCC1 | 2.552 |

**CC(=O)NCSCS**

| bond | radicals formed | enthalpy of homolysis (eV) |
| --- | --- | --- |
| C-C | [CH3] (methyl radical) + O=[C]NCSCS | 3.877 |
| C-N | C[C]=O (acetyl radical) + [NH]CSCS | 4.238 |
| C-N | CC([NH])=O + [CH2]SCS | 3.953 |
| C-S | [CH2]NC(C)=O + [S]CS | 3.044 |
| C-S | CC(=O)NC[S] + [CH2]S | 3.050 |
| C-S | [CH2]SCNC(C)=O + [SH] (sulfanyl radical) | 2.995 |
| C-H | [CH2]C(=O)NCSCS + [H] (hydrogen atom) | 4.268 |
| N-H | CC(=O)[N]CSCS + [H] (hydrogen atom) | 4.678 |
| C-H | CC(=O)N[CH]SCS + [H] (hydrogen atom) | 3.979 |
| C-H | CC(=O)NCS[CH]S + [H] (hydrogen atom) | 3.920 |
| S-H | CC(=O)NCSC[S] + [H] (hydrogen atom) | 3.790 |